**Calculated torsional profiles (gas phase, the rest relaxed at each angle, atoms numbered as in the SMILES, hydrogens last, ±0.4 kJ/mol)**

**O=C1CC[C@@H]1Cc1ccccc1**

C4-C5-C6-C7 angle (degrees)  energy (kJ/mol)
0                            12
30                           11
60                           3
90                           5
120                          12
150                          8
180                          6
210                          15
240                          25
270                          16
300                          2
330                          2

**O=CC[C@@H]([SiH3])Cl**

O1-C2-C3-C4 angle (degrees)  energy (kJ/mol)
0                            0
30                           3
60                           8
90                           9
120                          9
150                          11
180                          11
210                          8
240                          7
270                          8
300                          9
330                          7

**CCCc1cccs1**

C1-C2-C3-C4 angle (degrees)  energy (kJ/mol)
0                            20
30                           9
60                           0
90                           7
120                          15
150                          7
180                          1
210                          7
240                          15
270                          7
300                          0
330                          9